Calculated bond strengths (isolated molecules, 298.15 K, from a machine-learned potential, ±2 kJ/mol):

COC1CCC1Cl:

bond: radicals formed; bond dissociation enthalpy (kJ/mol)
- C-O: methyl radical, [CH3] + [O]C1CCC1Cl; 349.2
- C-Cl: COC1[CH]CC1 + chlorine atom, [Cl]; 371.0
- C-O: methoxy radical, C[O] + ClC1[CH]CC1; 374.6
- C-H: CO[C]1CCC1Cl + hydrogen atom, [H]; 398.0
- C-H: [CH2]OC1CCC1Cl + hydrogen atom, [H]; 405.2
- C-H: COC1CC[C]1Cl + hydrogen atom, [H]; 414.4
- C-H: COC1C[CH]C1Cl + hydrogen atom, [H]; 422.7
- C-H: COC1[CH]CC1Cl + hydrogen atom, [H]; 426.9

COC1CCCC1(N)N:

- C-O: methyl radical, [CH3] + NC1(N)CCCC1[O]; 339.3
- C-N: COC1CCC[C]1N + amino radical, [NH2]; 347.4
- C-O: methoxy radical, C[O] + NC1(N)[CH]CCC1; 359.2
- C-H: CO[C]1CCCC1(N)N + hydrogen atom, [H]; 396.9
- C-H: [CH2]OC1CCCC1(N)N + hydrogen atom, [H]; 402.5
- C-H: COC1C[CH]CC1(N)N + hydrogen atom, [H]; 404.4
- C-H: COC1[CH]CCC1(N)N + hydrogen atom, [H]; 408.9
- C-H: COC1CC[CH]C1(N)N + hydrogen atom, [H]; 413.6
- N-H: COC1CCCC1([NH])N + hydrogen atom, [H]; 419.3

COC1CCCCCO1:

- C-O: methyl radical, [CH3] + [O]C1CCCCCO1; 352.0
- C-O: methoxy radical, C[O] + [CH]1CCCCCO1; 376.6
- C-H: CO[C]1CCCCCO1 + hydrogen atom, [H]; 402.5
- C-H: COC1CCCC[CH]O1 + hydrogen atom, [H]; 404.7
- C-H: COC1[CH]CCCCO1 + hydrogen atom, [H]; 410.8
- C-H: COC1CC[CH]CCO1 + hydrogen atom, [H]; 412.4
- C-H: COC1C[CH]CCCO1 + hydrogen atom, [H]; 412.9
- C-H: COC1CCC[CH]CO1 + hydrogen atom, [H]; 413.9
- C-H: [CH2]OC1CCCCCO1 + hydrogen atom, [H]; 416.7

COC1CCCCNN1:

- C-O: methoxy radical, C[O] + [CH]1CCCCNN1; 343.2
- C-O: methyl radical, [CH3] + [O]C1CCCCNN1; 351.4
- N-H: COC1CCCCN[N]1 + hydrogen atom, [H]; 352.9
- N-H: COC1CCCC[N]N1 + hydrogen atom, [H]; 354.9
- C-H: COC1CCC[CH]NN1 + hydrogen atom, [H]; 377.6
- C-H: CO[C]1CCCCNN1 + hydrogen atom, [H]; 385.7
- C-H: [CH2]OC1CCCCNN1 + hydrogen atom, [H]; 395.6
- C-H: COC1CC[CH]CNN1 + hydrogen atom, [H]; 401.8
- C-H: COC1C[CH]CCNN1 + hydrogen atom, [H]; 402.5
- C-H: COC1[CH]CCCNN1 + hydrogen atom, [H]; 408.6

COC1CCCN1:

- C-O: methyl radical, [CH3] + [O]C1CCCN1; 343.6
- C-O: methoxy radical, C[O] + [CH]1CCCN1; 349.8
- C-H: COC1CC[CH]N1 + hydrogen atom, [H]; 384.3
- C-H: CO[C]1CCCN1 + hydrogen atom, [H]; 392.4
- C-H: [CH2]OC1CCCN1 + hydrogen atom, [H]; 396.4
- N-H: COC1CCC[N]1 + hydrogen atom, [H]; 397.1
- C-H: COC1C[CH]CN1 + hydrogen atom, [H]; 408.5
- C-H: COC1[CH]CCN1 + hydrogen atom, [H]; 411.4

COC1CCCOCC1:

- C-O: methyl radical, [CH3] + [O]C1CCCOCC1; 348.9
- C-O: methoxy radical, C[O] + [CH]1CCCOCC1; 352.0
- C-H: COC1C[CH]OCCC1 + hydrogen atom, [H]; 391.5
- C-H: CO[C]1CCCOCC1 + hydrogen atom, [H]; 391.8
- C-H: [CH2]OC1CCCOCC1 + hydrogen atom, [H]; 397.8
- C-H: COC1CC[CH]OCC1 + hydrogen atom, [H]; 400.9
- C-H: COC1C[CH]COCC1 + hydrogen atom, [H]; 402.6
- C-H: COC1[CH]COCCC1 + hydrogen atom, [H]; 403.7
- C-H: COC1[CH]CCOCC1 + hydrogen atom, [H]; 406.9

COC1CCCOCS1:

- C-O: methoxy radical, C[O] + [CH]1CCCOCS1; 329.4
- C-O: methyl radical, [CH3] + [O]C1CCCOCS1; 334.9
- C-H: COC1CCCO[CH]S1 + hydrogen atom, [H]; 372.1
- C-H: CO[C]1CCCOCS1 + hydrogen atom, [H]; 375.9
- C-H: COC1CC[CH]OCS1 + hydrogen atom, [H]; 383.8
- C-H: COC1C[CH]COCS1 + hydrogen atom, [H]; 401.0
- C-H: [CH2]OC1CCCOCS1 + hydrogen atom, [H]; 403.2
- C-H: COC1[CH]CCOCS1 + hydrogen atom, [H]; 405.5

COC1CCCS1:

- C-O: methyl radical, [CH3] + [O]C1CCCS1; 336.2
- C-O: methoxy radical, C[O] + [CH]1CCCS1; 338.8
- C-H: COC1CC[CH]S1 + hydrogen atom, [H]; 385.9
- C-H: CO[C]1CCCS1 + hydrogen atom, [H]; 392.1
- C-H: [CH2]OC1CCCS1 + hydrogen atom, [H]; 406.0
- C-H: COC1C[CH]CS1 + hydrogen atom, [H]; 412.7
- C-H: COC1[CH]CCS1 + hydrogen atom, [H]; 417.0